**Conformers (computed, isolated molecules, atoms numbered as in the SMILES, hydrogens last, machine-learned potential, ±0.4 kJ/mol)**

COC(=O)/C=C/C=C\C=C\C(C)(C)C

{"conformer": "1", "shape": "C1-O2-C3-O4 0°; O2-C3-C5-C6 -180°; C5-C6-C7-C8 180°; C7-C8-C9-C10 180°; C9-C10-C11-C12 121°", "relative_energy_kj_per_mol": 0.0}
{"conformer": "2", "shape": "C1-O2-C3-O4 0°; O2-C3-C5-C6 0°; C5-C6-C7-C8 -180°; C7-C8-C9-C10 180°; C9-C10-C11-C12 -121°", "relative_energy_kj_per_mol": 2.9}
{"conformer": "3", "shape": "C1-O2-C3-O4 0°; O2-C3-C5-C6 -179°; C5-C6-C7-C8 173°; C7-C8-C9-C10 -42°; C9-C10-C11-C12 1°", "relative_energy_kj_per_mol": 12.5}
{"conformer": "4", "shape": "C1-O2-C3-O4 0°; O2-C3-C5-C6 179°; C5-C6-C7-C8 -37°; C7-C8-C9-C10 175°; C9-C10-C11-C12 0°", "relative_energy_kj_per_mol": 14.3}
{"conformer": "5", "shape": "C1-O2-C3-O4 0°; O2-C3-C5-C6 2°; C5-C6-C7-C8 173°; C7-C8-C9-C10 -43°; C9-C10-C11-C12 -121°", "relative_energy_kj_per_mol": 15.1}

O=C(/C=C\[C@H](O)Cl)Oc1ccccc1

{"conformer": "1", "shape": "O1-C2-C3-C4 0°; C3-C4-C5-O6 30°; C4-C5-O6-H18 -46°; O1-C2-O8-C9 0°; C2-O8-C9-C10 108°; hydrogen bond O6-H···O1 1.71 Å", "relative_energy_kj_per_mol": 0.0}
{"conformer": "2", "shape": "O1-C2-C3-C4 -4°; C3-C4-C5-O6 -139°; C4-C5-O6-H18 176°; O1-C2-O8-C9 0°; C2-O8-C9-C10 107°", "relative_energy_kj_per_mol": 6.5}
{"conformer": "3", "shape": "O1-C2-C3-C4 -2°; C3-C4-C5-O6 -139°; C4-C5-O6-H18 178°; O1-C2-O8-C9 0°; C2-O8-C9-C10 67°", "relative_energy_kj_per_mol": 6.6}
{"conformer": "4", "shape": "O1-C2-C3-C4 16°; C3-C4-C5-O6 -77°; C4-C5-O6-H18 79°; O1-C2-O8-C9 0°; C2-O8-C9-C10 -110°; hydrogen bond O6-H···O1 2.05 Å", "relative_energy_kj_per_mol": 12.3}
{"conformer": "5", "shape": "O1-C2-C3-C4 13°; C3-C4-C5-O6 -77°; C4-C5-O6-H18 79°; O1-C2-O8-C9 -1°; C2-O8-C9-C10 -74°; hydrogen bond O6-H···O1 2.07 Å", "relative_energy_kj_per_mol": 12.4}

COCC(=O)/N=C/c1cccs1

{"conformer": "1", "shape": "C1-O2-C3-C4 75°; O2-C3-C4-O5 -6°; C3-C4-N6-C7 -150°; N6-C7-C8-C9 -180°", "relative_energy_kj_per_mol": 0.0}
{"conformer": "2", "shape": "C1-O2-C3-C4 89°; O2-C3-C4-O5 162°; C3-C4-N6-C7 135°; N6-C7-C8-C9 179°", "relative_energy_kj_per_mol": 5.0}
{"conformer": "3", "shape": "C1-O2-C3-C4 76°; O2-C3-C4-O5 -7°; C3-C4-N6-C7 -149°; N6-C7-C8-C9 1°", "relative_energy_kj_per_mol": 6.4}
{"conformer": "4", "shape": "C1-O2-C3-C4 180°; O2-C3-C4-O5 0°; C3-C4-N6-C7 -180°; N6-C7-C8-C9 180°", "relative_energy_kj_per_mol": 6.5}
{"conformer": "5", "shape": "C1-O2-C3-C4 -175°; O2-C3-C4-O5 -141°; C3-C4-N6-C7 -134°; N6-C7-C8-C9 179°", "relative_energy_kj_per_mol": 7.3}

COCC(=O)/N=C\c1cccs1

{"conformer": "1", "shape": "C1-O2-C3-C4 77°; O2-C3-C4-O5 -8°; C3-C4-N6-C7 -93°; N6-C7-C8-C9 -7°", "relative_energy_kj_per_mol": 0.0}
{"conformer": "2", "shape": "C1-O2-C3-C4 -73°; O2-C3-C4-O5 -1°; C3-C4-N6-C7 -91°; N6-C7-C8-C9 -20°", "relative_energy_kj_per_mol": 1.8}
{"conformer": "3", "shape": "C1-O2-C3-C4 -82°; O2-C3-C4-O5 179°; C3-C4-N6-C7 -86°; N6-C7-C8-C9 -17°", "relative_energy_kj_per_mol": 2.0}